Calculated geometry (gas phase, Å, at the energy minimum)

**CSC[C@@H](C=O)C1CCC1, C8H14OS**

24
CSC[C@@H](C=O)C1CCC1
C -0.7949 -3.2780 -2.0921
S 0.7263 -2.5456 -1.4590
C 0.0886 -1.4734 -0.1414
C 0.1711 0.0071 -0.4786
C -0.8215 0.4205 -1.5344
O -1.8023 -0.2163 -1.8398
C -0.0640 0.8793 0.7525
C 0.1682 2.4067 0.6573
C 0.7476 2.3562 2.0871
C 0.9851 0.8432 1.8869
H -1.2699 -3.8929 -1.3313
H -1.4789 -2.5094 -2.4378
H -0.5014 -3.9128 -2.9251
H -0.9421 -1.7603 0.0639
H 0.6791 -1.6718 0.7525
H 1.1701 0.2409 -0.8624
H -0.6324 1.4031 -2.0025
H -1.0586 0.6788 1.1589
H 0.9485 2.6305 -0.0718
H -0.6905 3.0471 0.4689
H 1.6094 2.9803 2.3081
H -0.0249 2.5384 2.8321
H 0.8084 0.1772 2.7283
H 1.9790 0.6513 1.4796

Rotational constants (GHz): 2.259, 0.598, 0.507

**CSC[C@@H](C=O)CC(C)=O, C7H12O2S**

22
CSC[C@@H](C=O)CC(C)=O
C 0.8707 -2.5064 0.3296
S -0.8209 -1.8926 0.3696
C -0.8503 -0.9453 -1.1637
C 0.0075 0.3263 -1.1552
C -0.1297 0.9918 -2.5028
O -0.4294 2.1472 -2.6783
C -0.3285 1.2553 -0.0042
C 0.4802 0.9628 1.2436
C -0.1661 1.3071 2.5555
O 1.6091 0.5234 1.1759
H 1.0477 -3.0636 -0.5885
H 0.9742 -3.1808 1.1761
H 1.5852 -1.6933 0.4350
H -1.8994 -0.6790 -1.3077
H -0.5607 -1.6005 -1.9874
H 1.0609 0.0356 -1.0701
H 0.0638 0.3292 -3.3671
H -1.3947 1.2286 0.2260
H -0.1007 2.2858 -0.2914
H -0.5326 2.3341 2.5325
H -1.0275 0.6557 2.7042
H 0.5412 1.1789 3.3684

Rotational constants (GHz): 1.220, 0.928, 0.641

**CSC[C@@H](C=O)CCl, C5H9ClOS**

17
CSC[C@@H](C=O)CCl
C 0.1793 1.5400 2.1584
S 0.7501 1.8730 0.4835
C -0.4137 0.8516 -0.4413
C -0.1257 -0.6417 -0.3672
C -1.2474 -1.4587 -0.9779
O -2.3487 -1.0304 -1.2102
C 1.2047 -1.0456 -0.9748
Cl 1.2163 -0.7535 -2.7397
H 0.3058 0.4941 2.4296
H 0.7899 2.1446 2.8244
H -0.8635 1.8289 2.2716
H -0.3536 1.1852 -1.4764
H -1.4253 1.0523 -0.0942
H -0.0838 -0.9531 0.6853
H -0.9969 -2.5154 -1.1863
H 2.0160 -0.4650 -0.5484
H 1.3966 -2.1063 -0.8365

Rotational constants (GHz): 1.790, 0.908, 0.689

**CSC[C@@H](C=O)Cc1ccccc1, C11H14OS**

27
CSC[C@@H](C=O)Cc1ccccc1
C 1.9953 -2.9350 -1.2627
S 0.3284 -2.3244 -1.5544
C -0.0425 -1.7892 0.1307
C -1.4385 -1.1964 0.2026
C -1.8528 -0.9656 1.6357
O -1.1900 -1.2462 2.6029
C -1.6182 0.1038 -0.6097
C -0.6224 1.1730 -0.2475
C -0.8145 1.9808 0.8740
C 0.1255 2.9411 1.2296
C 1.2733 3.1098 0.4633
C 1.4727 2.3144 -0.6596
C 0.5313 1.3531 -1.0109
H 2.6357 -2.1349 -0.8966
H 2.3815 -3.2953 -2.2126
H 1.9835 -3.7550 -0.5477
H 0.0306 -2.6431 0.8028
H 0.6934 -1.0479 0.4452
H -2.1628 -1.9200 -0.1932
H -2.8547 -0.5098 1.7554
H -2.6338 0.4732 -0.4497
H -1.5286 -0.1355 -1.6684
H -1.7086 1.8649 1.4740
H -0.0394 3.5570 2.1024
H 2.0041 3.8574 0.7369
H 2.3601 2.4427 -1.2635
H 0.6915 0.7269 -1.8791

Rotational constants (GHz): 0.900, 0.519, 0.391

**CSC[C@@H](F)C=O, C4H7FOS**

14
CSC[C@@H](F)C=O
C -2.0507 0.2985 -0.8463
S -0.9285 1.2761 0.1721
C -0.0495 -0.0286 1.0571
C 1.0730 -0.6679 0.2696
F 0.5769 -1.3138 -0.8530
C 2.0920 0.3597 -0.1853
O 2.7365 1.0019 0.6028
H -2.6338 -0.3751 -0.2218
H -2.7241 1.0079 -1.3212
H -1.5168 -0.2635 -1.6050
H -0.7549 -0.7887 1.3916
H 0.3912 0.4428 1.9351
H 1.5836 -1.4164 0.8800
H 2.2052 0.4671 -1.2758

Rotational constants (GHz): 3.277, 1.532, 1.228